Conformers of O=C1CC[C@@H]1OC(F)(F)F (calculated, isolated molecules, atoms numbered as in the SMILES, hydrogens last, ±0.1 kcal/mol):

conformer	shape	ΔE (kcal/mol)
1	C4-C5-O6-C7 89°; C5-O6-C7-F8 -57°	0.00
2	C4-C5-O6-C7 157°; C5-O6-C7-F8 55°	0.24
3	C4-C5-O6-C7 -41°; C5-O6-C7-F8 78°	1.28
4	C4-C5-O6-C7 -82°; C5-O6-C7-F8 -84°	2.23